Calculated positions (nm) and forces (kJ/mol/nm, ±9), distorted molecules. Atoms in the order of the SMILES, hydrogens last

CC#C[C@@H]1CC[C@H]([SiH3])C1=O:

Energy above the relaxed shape: 855.3 kJ/mol

22
positions, forces
C -0.2724 0.1531 0.1714 -1860 2330 4282
C -0.1362 0.1383 0.1422 -70 -800 -198
C -0.0255 0.1230 0.1012 4304 -914 -1922
C 0.1216 0.0886 0.0386 -4023 15040 1420
C 0.1176 0.1163 -0.1260 4362 25 5321
C 0.0406 -0.0048 -0.1512 4986 1726 -9876
C 0.1112 -0.0993 -0.0854 755 -8808 5726
Si -0.0131 -0.2805 -0.0407 -3185 8130 -6329
C 0.1421 -0.0357 0.0515 2808 -10804 -2121
O 0.2102 -0.0940 0.1294 1163 -1225 2745
H -0.3371 0.0621 0.1771 613 894 -684
H -0.3057 0.2448 0.1123 -409 -1478 922
H -0.2758 0.1901 0.3073 -85 -767 -3827
H 0.1927 0.1615 0.0980 -1154 -1589 -1129
H 0.2379 0.1355 -0.1312 -2348 -1817 -1041
H 0.0956 0.2134 -0.1327 -2273 3367 -959
H 0.1030 -0.0344 -0.2684 -2651 850 1774
H -0.0567 0.0054 -0.1714 -3554 36 -108
H 0.2037 -0.1631 -0.1189 -1532 1885 161
H -0.1329 -0.2124 0.0159 84 -391 105
H -0.0506 -0.3222 -0.1821 247 -257 796
H 0.0436 -0.3574 0.0345 3821 -5436 4943

NCC(=O)O/N=C/c1ccc([N+](=O)[O-])cc1:

Energy above the relaxed shape: 602.6 kJ/mol

25
positions, forces
N -0.5785 0.1510 -0.0078 2739 1423 -87
C -0.4500 0.1101 0.0658 -20 5886 -3260
C -0.3267 0.0848 -0.0213 -1699 -627 -4908
O -0.3272 0.0809 -0.1503 406 405 5573
O -0.2287 0.0513 0.0625 1477 38 -357
N -0.1032 0.0244 -0.0041 507 423 1383
C -0.0074 0.0175 0.0869 -4510 -442 -1259
C 0.1165 -0.0254 0.0304 1944 -359 3025
C 0.1392 -0.0351 -0.1091 7135 -2624 1801
C 0.2697 -0.0848 -0.1527 -2817 1854 10006
C 0.3801 -0.1021 -0.0356 -3452 -212 -13750
N 0.5005 -0.1266 -0.0997 7362 -1560 1390
O 0.5940 -0.1403 0.0089 -2354 271 -5099
O 0.5344 -0.1396 -0.2293 -2059 685 5609
C 0.3532 -0.0803 0.0818 -2642 549 11989
C 0.2129 -0.0557 0.1315 2859 -58 -8577
H -0.5496 0.2220 -0.0863 -423 -1542 2069
H -0.5976 0.0718 -0.0624 -731 -1338 -937
H -0.4535 0.0399 0.1341 -1122 -4107 2668
H -0.4255 0.1942 0.1360 31 -169 -902
H -0.0470 0.0197 0.1928 1376 138 -929
H 0.0695 -0.0277 -0.1769 -3631 859 -3077
H 0.3111 -0.0916 -0.2389 1699 -541 -5650
H 0.4295 -0.0954 0.1661 -1065 430 -1517
H 0.2048 -0.0431 0.2277 -1008 621 4795

COC/C=C/N(C)CC#N:

Energy above the relaxed shape: 152.1 kJ/mol

22
positions, forces
C -0.0554 0.1923 -0.2237 -3554 2658 2344
O -0.1439 0.0867 -0.2567 1910 -578 -125
C -0.0727 -0.0370 -0.2276 -5918 -712 2317
C -0.0828 -0.0674 -0.0748 5683 523 -2043
C 0.0368 -0.0808 -0.0087 -3114 -888 995
N 0.0558 -0.1254 0.1259 119 1815 275
C -0.0675 -0.1124 0.2065 708 -1835 1034
C 0.1728 -0.0544 0.1884 -2827 283 1521
C 0.1501 0.0931 0.2072 1835 -11367 -1354
N 0.1328 0.1993 0.2163 -1793 10722 1007
H -0.1104 0.2922 -0.2527 1138 -1849 386
H -0.0423 0.1982 -0.1095 40 -119 -1495
H 0.0369 0.1872 -0.2696 1850 -241 -1111
H -0.1382 -0.1121 -0.2769 493 275 122
H 0.0199 -0.0476 -0.2672 2927 281 -962
H -0.1695 -0.0709 -0.0253 -3169 -140 1252
H 0.1243 -0.0739 -0.0619 1967 226 -1116
H -0.1085 -0.0131 0.2129 -207 541 -425
H -0.0472 -0.1426 0.3151 -110 136 -1526
H -0.1372 -0.1857 0.1612 83 637 512
H 0.2543 -0.0678 0.1257 1622 -353 -762
H 0.1844 -0.0948 0.2913 318 -17 -846

CS(=O)(=O)/C=C/C=C/CC#N:

Energy above the relaxed shape: 236.6 kJ/mol

20
positions, forces
C 0.3141 -0.0929 -0.1837 307 -300 292
S 0.2701 0.0494 -0.0887 1720 -902 5504
O 0.3343 0.0246 0.0846 -2420 710 -6203
O 0.3073 0.1653 -0.1642 289 402 -44
C 0.0951 0.0425 -0.0842 15 -127 402
C 0.0318 0.0213 0.0316 -77 -6 148
C -0.1127 0.0203 0.0446 18 4 -86
C -0.1729 0.0016 0.1626 11 -9 14
C -0.3215 -0.0006 0.1846 -11 -1 12
C -0.3981 0.0171 0.0614 -8 -1 -31
N -0.4558 0.0311 -0.0378 11 -2 21
H 0.4226 -0.0910 -0.1916 -32 -8 25
H 0.2810 -0.1822 -0.1313 21 39 19
H 0.2691 -0.0853 -0.2822 -93 143 21
H 0.0448 0.0620 -0.1780 133 33 -73
H 0.0917 0.0053 0.1206 103 14 -8
H -0.1719 0.0356 -0.0449 -16 -1 3
H -0.1129 -0.0130 0.2516 6 -1 -6
H -0.3501 0.0781 0.2547 9 -9 -2
H -0.3512 -0.0951 0.2304 16 18 -8

CO[P@@](=O)(O)OC[C@@H]1CO1:

Energy above the relaxed shape: 196.1 kJ/mol

19
positions, forces
C -0.1638 -0.2792 0.0832 5261 -4305 -2298
O -0.1851 -0.1513 0.0674 38 6370 -1483
P -0.1012 -0.0591 -0.0443 -593 1012 6710
O -0.0767 -0.1267 -0.1646 706 -1480 -3539
O -0.1825 0.0777 -0.0405 -277 -1697 51
O 0.0327 -0.0266 0.0488 560 468 -2690
C 0.1579 0.0186 -0.0363 -3279 15 976
C 0.1608 0.1713 -0.0448 1590 -4183 -2591
C 0.0947 0.2401 0.0532 1210 6575 -751
O 0.0400 0.2313 -0.0849 -546 49 844
H -0.0572 -0.3090 0.1333 -1964 929 -1018
H -0.2312 -0.3236 0.1450 -2185 -980 1423
H -0.1601 -0.3287 -0.0209 -216 118 1554
H -0.1264 0.1500 -0.0700 488 319 -147
H 0.2342 -0.0236 0.0198 1586 -300 1062
H 0.1529 -0.0348 -0.1287 -197 46 -754
H 0.2452 0.2016 -0.1060 228 507 574
H 0.1309 0.3474 0.0711 -528 -1549 -166
H 0.0406 0.2066 0.1302 -1881 -1913 2244

C=C[C@@H](OC/C=C\C1CC1)C(F)(F)F:

Energy above the relaxed shape: 24.3 kJ/mol

27
positions, forces
C 0.2552 0.2075 0.1715 -1 7 -16
C 0.1922 0.2035 0.0545 9 -9 55
C 0.0532 0.1494 0.0376 -219 -274 60
O -0.0046 0.1202 0.1617 -236 -35 689
C -0.0908 0.0030 0.1716 1812 -56 -5674
C -0.0090 -0.1209 0.1360 -429 298 757
C -0.0157 -0.1936 0.0237 -96 180 44
C -0.1006 -0.1681 -0.0937 -11 -50 -17
C -0.1485 -0.2863 -0.1746 -11 33 -6
C -0.0422 -0.1971 -0.2303 -20 0 17
C -0.0339 0.2499 -0.0371 7 -12 6
F 0.0181 0.2762 -0.1579 -6 2 6
F -0.1575 0.2017 -0.0573 -7 -11 -2
F -0.0464 0.3652 0.0277 -4 11 1
H 0.3558 0.2462 0.1783 7 2 -6
H 0.2072 0.1727 0.2616 -9 -2 1
H 0.2401 0.2390 -0.0358 -12 -5 3
H 0.0571 0.0604 -0.0263 -5 -4 -22
H -0.1281 0.0012 0.2645 -1176 54 3224
H -0.1706 0.0149 0.0940 291 -108 923
H 0.0614 -0.1506 0.2128 61 -79 -39
H 0.0487 -0.2806 0.0156 48 58 -8
H -0.1679 -0.0839 -0.0888 -12 12 5
H -0.1190 -0.3843 -0.1401 1 -17 7
H -0.2475 -0.2806 -0.2170 14 -3 -1
H 0.0589 -0.2347 -0.2334 5 -1 3
H -0.0686 -0.1300 -0.3106 -2 8 -11

c1csc([C@H]2[C@@H]3CCC[C@@H]32)c1:

Energy above the relaxed shape: 45.0 kJ/mol

23
positions, forces
C 0.0706 -0.0916 -0.3545 -1111 -838 942
C -0.0120 -0.2040 -0.3521 737 2040 1677
S -0.0877 -0.2195 -0.1943 183 -456 -1359
C -0.0099 -0.0814 -0.1361 167 814 609
C -0.0314 -0.0408 0.0044 -121 922 -452
C 0.0832 0.0192 0.0762 -1465 1122 2297
C 0.0748 0.0142 0.2321 2488 566 -270
C -0.0643 0.0546 0.2694 -1099 -174 265
C -0.1088 0.1520 0.1608 1442 618 -90
C -0.0327 0.1126 0.0373 676 -1878 -520
C 0.0698 -0.0202 -0.2291 -842 -2264 -1181
H 0.1270 -0.0619 -0.4406 138 69 -236
H -0.0328 -0.2685 -0.4310 -327 -985 -929
H -0.1004 -0.1012 0.0600 -185 -255 164
H 0.1777 0.0243 0.0309 945 13 -576
H 0.1031 -0.0849 0.2673 -52 0 212
H 0.1524 0.0888 0.2777 -1217 -1171 -905
H -0.0704 0.0996 0.3697 -35 -291 -342
H -0.1307 -0.0334 0.2661 207 286 234
H -0.2125 0.1576 0.1452 -1397 -149 -100
H -0.0764 0.2524 0.1862 59 270 169
H -0.0210 0.1772 -0.0481 -156 143 -27
H 0.1315 0.0603 -0.2106 967 1599 419

CC#CC[C@@H](C#CC)OC(C)=O:

Energy above the relaxed shape: 55.3 kJ/mol

24
positions, forces
C 0.2616 0.3646 -0.0127 229 497 659
C 0.2098 0.2371 0.0358 104 316 -413
C 0.1667 0.1311 0.0725 -317 -244 -233
C 0.1091 0.0030 0.1085 512 -720 2819
C 0.0240 -0.0641 0.0052 901 3013 -1939
C -0.0175 -0.1914 0.0395 -2188 -6563 1835
C -0.0557 -0.3067 0.0729 1752 4555 -1517
C -0.0968 -0.4406 0.1061 -950 298 1361
O -0.0932 0.0251 -0.0148 1382 -971 1082
C -0.1366 0.0289 -0.1379 -1543 1669 -1722
C -0.2528 0.1307 -0.1449 -788 -2016 -266
O -0.0931 -0.0296 -0.2340 89 -206 456
H 0.3693 0.3590 -0.0303 -135 -27 7
H 0.2448 0.4419 0.0644 97 -256 -379
H 0.2140 0.3984 -0.1043 -113 -163 -19
H 0.0495 0.0128 0.2051 542 -12 -1132
H 0.1912 -0.0691 0.1379 -711 657 -454
H 0.0829 -0.0626 -0.0902 -718 -178 601
H -0.1984 -0.4561 0.0695 90 -158 38
H -0.0323 -0.5151 0.0659 502 -496 -335
H -0.0988 -0.4495 0.2172 -15 -166 -730
H -0.2909 0.1391 -0.2476 411 126 376
H -0.2275 0.2233 -0.1003 423 859 189
H -0.3359 0.0895 -0.0838 446 187 -284